Conformers (calculated, isolated molecules, atoms numbered as in the SMILES, hydrogens last, ±0.1 kcal/mol)

COc1ccc(COC(=O)OC[S@@](C)=O)cc1:

conformer: shape | energy above the lowest (kcal/mol)
1: C1-O2-C3-C4 -180°; C5-C6-C7-O8 107°; C6-C7-O8-C9 -73°; C7-O8-C9-O10 -13°; O8-C9-O11-C12 -173° | 0.00
2: C1-O2-C3-C4 180°; C5-C6-C7-O8 76°; C6-C7-O8-C9 81°; C7-O8-C9-O10 5°; O8-C9-O11-C12 -178° | 0.20
3: C1-O2-C3-C4 0°; C5-C6-C7-O8 125°; C6-C7-O8-C9 101°; C7-O8-C9-O10 7°; O8-C9-O11-C12 167° | 0.36
4: C1-O2-C3-C4 0°; C5-C6-C7-O8 83°; C6-C7-O8-C9 84°; C7-O8-C9-O10 4°; O8-C9-O11-C12 -176° | 0.37
5: C1-O2-C3-C4 1°; C5-C6-C7-O8 102°; C6-C7-O8-C9 -82°; C7-O8-C9-O10 -4°; O8-C9-O11-C12 178° | 0.89

CP(C)COC(=O)OCC(F)F:

1: C1-P2-C4-O5 -50°; P2-C4-O5-C6 103°; C4-O5-C6-O7 3°; O5-C6-O8-C9 179°; C6-O8-C9-C10 79° | 0.00
2: C1-P2-C4-O5 -51°; P2-C4-O5-C6 179°; C4-O5-C6-O7 0°; O5-C6-O8-C9 178°; C6-O8-C9-C10 79° | 0.24
3: C1-P2-C4-O5 51°; P2-C4-O5-C6 177°; C4-O5-C6-O7 0°; O5-C6-O8-C9 -179°; C6-O8-C9-C10 177° | 0.77
4: C1-P2-C4-O5 51°; P2-C4-O5-C6 100°; C4-O5-C6-O7 4°; O5-C6-O8-C9 176°; C6-O8-C9-C10 -100° | 1.03
5: C1-P2-C4-O5 179°; P2-C4-O5-C6 87°; C4-O5-C6-O7 7°; O5-C6-O8-C9 -179°; C6-O8-C9-C10 -78° | 1.38

CP(C)COC(=O)OCC1CC1:

1: C1-P2-C4-O5 -50°; P2-C4-O5-C6 -177°; C4-O5-C6-O7 1°; O5-C6-O8-C9 -179°; C6-O8-C9-C10 77° | 0.00
2: C1-P2-C4-O5 -52°; P2-C4-O5-C6 170°; C4-O5-C6-O7 -1°; O5-C6-O8-C9 178°; C6-O8-C9-C10 173° | 0.36
3: C1-P2-C4-O5 -50°; P2-C4-O5-C6 101°; C4-O5-C6-O7 3°; O5-C6-O8-C9 -179°; C6-O8-C9-C10 -179° | 0.72
4: C1-P2-C4-O5 71°; P2-C4-O5-C6 176°; C4-O5-C6-O7 -1°; O5-C6-O8-C9 177°; C6-O8-C9-C10 -93° | 1.37
5: C1-P2-C4-O5 172°; P2-C4-O5-C6 174°; C4-O5-C6-O7 -2°; O5-C6-O8-C9 179°; C6-O8-C9-C10 -78° | 1.46

CP(C)COC(=O)OC[C@@H]1CO1:

1: C1-P2-C4-O5 -50°; P2-C4-O5-C6 101°; C4-O5-C6-O7 4°; O5-C6-O8-C9 -177°; C6-O8-C9-C10 85° | 0.00
2: C1-P2-C4-O5 -51°; P2-C4-O5-C6 102°; C4-O5-C6-O7 1°; O5-C6-O8-C9 -168°; C6-O8-C9-C10 93° | 0.56
3: C1-P2-C4-O5 -50°; P2-C4-O5-C6 99°; C4-O5-C6-O7 5°; O5-C6-O8-C9 172°; C6-O8-C9-C10 -107° | 0.65
4: C1-P2-C4-O5 -50°; P2-C4-O5-C6 -179°; C4-O5-C6-O7 1°; O5-C6-O8-C9 -179°; C6-O8-C9-C10 -78° | 0.68
5: C1-P2-C4-O5 -51°; P2-C4-O5-C6 179°; C4-O5-C6-O7 0°; O5-C6-O8-C9 179°; C6-O8-C9-C10 -179° | 0.99